# Conformers, computed (isolated molecules, atoms numbered as in the SMILES, hydrogens last, ±0.1 kcal/mol)

## COC(=O)CN(C)C(=O)COC(C)=O

| conformer | shape | ΔE (kcal/mol) |
| --- | --- | --- |
| 1 | C1-O2-C3-O4 -1°; O2-C3-C5-N6 -174°; C3-C5-N6-C7 -79°; C5-N6-C8-O9 9°; N6-C8-C10-O11 -176° | 0.00 |
| 2 | C1-O2-C3-O4 -1°; O2-C3-C5-N6 -171°; C3-C5-N6-C7 -78°; C5-N6-C8-O9 10°; N6-C8-C10-O11 -174° | 0.75 |
| 3 | C1-O2-C3-O4 5°; O2-C3-C5-N6 3°; C3-C5-N6-C7 -85°; C5-N6-C8-O9 -164°; N6-C8-C10-O11 -178° | 1.33 |
| 4 | C1-O2-C3-O4 -1°; O2-C3-C5-N6 -172°; C3-C5-N6-C7 -82°; C5-N6-C8-O9 6°; N6-C8-C10-O11 -58° | 1.80 |
| 5 | C1-O2-C3-O4 1°; O2-C3-C5-N6 18°; C3-C5-N6-C7 77°; C5-N6-C8-O9 167°; N6-C8-C10-O11 -178° | 1.91 |

## CC(=O)NC(=C=O)Cc1ccc(N)cc1

| conformer | shape | ΔE (kcal/mol) |
| --- | --- | --- |
| 1 | C1-C2-N4-C5 -176°; C2-N4-C5-C6 -1°; N4-C5-C8-C9 -53°; C5-C8-C9-C10 -58°; C11-C12-N13-H24 -27° | 0.00 |
| 2 | C1-C2-N4-C5 -176°; C2-N4-C5-C6 -1°; N4-C5-C8-C9 -51°; C5-C8-C9-C10 117°; C11-C12-N13-H24 156° | 0.01 |
| 3 | C1-C2-N4-C5 -177°; C2-N4-C5-C6 -1°; N4-C5-C8-C9 -53°; C5-C8-C9-C10 -60°; C11-C12-N13-H24 27° | 0.16 |
| 4 | C1-C2-N4-C5 176°; C2-N4-C5-C6 1°; N4-C5-C8-C9 53°; C5-C8-C9-C10 63°; C11-C12-N13-H24 -157° | 0.16 |